Calculated positions (Å), relaxed molecules. Atoms in no particular order

atom x y z
H1 -2.991 0.707 1.738
H2 -3.835 -0.467 2.889
H3 0.167 0.608 3.624
O4 0.353 0.698 -3.416
H5 -1.734 -1.692 3.184
C6 1.155 0.812 -2.340
H7 0.808 -1.023 3.450
H8 0.758 2.549 -4.264
C9 -0.502 -0.426 1.873
H10 -0.555 -2.773 -0.368
C11 -0.309 -0.854 -1.238
C12 0.738 -0.029 -1.204
H13 0.026 1.298 -5.308
H14 1.359 0.058 -0.323
C15 2.763 0.922 1.786
O16 0.003 -1.504 1.092
C17 -1.784 -0.817 2.544
H18 -1.799 -1.616 0.080
C19 -0.724 -1.730 -0.096
O20 2.124 1.533 -2.316
H21 1.753 1.212 -4.859
H22 -0.672 0.451 1.239
H23 -0.904 -0.928 -2.140
C24 0.574 -0.106 2.907
H25 3.618 1.338 1.313
C26 -2.932 -0.162 2.382
C27 0.756 1.496 -4.532
C28 1.786 0.443 2.306

SMILES: C#CC[C@H](C=C)OC/C=C/C(=O)OC


atom x y z
N1 -1.245 0.665 0.529
H2 -2.688 -2.446 -1.755
H3 -2.728 0.715 -1.885
C4 0.404 -0.601 0.748
C5 -2.090 -1.943 -0.995
C6 3.265 1.543 1.451
C7 -0.635 0.118 1.628
H8 -2.748 -1.366 -0.345
H9 -1.436 1.167 -3.021
O10 1.976 1.143 1.042
C11 1.835 -0.258 1.068
O12 -0.843 0.201 2.808
H13 0.270 -1.682 0.730
C14 -0.262 0.148 -0.440
H15 2.080 -0.646 2.063
H16 -2.546 -0.140 -3.425
H17 2.516 -0.722 0.342
C18 -2.004 0.334 -2.607
H19 4.035 1.121 0.797
H20 -1.590 -2.713 -0.408
H21 3.301 2.626 1.395
P22 -0.859 -0.884 -1.847
H23 3.465 1.227 2.479
H24 -1.861 1.460 0.478
H25 0.389 0.932 -0.830

SMILES: COC[C@H]1C(=O)N[C@@H]1P(C)C